## Vibrations of C[P@H]C[SiH3], C2H9PSi, calculated (isolated molecules, harmonic)

Frequencies (harmonic, cm-1): 56, 124, 146, 196, 252, 514, 555, 693, 710, 725, 745, 783, 896, 924, 951, 967, 968, 1031, 1093, 1123, 1324, 1423, 1475, 1478, 2249, 2250, 2259, 2393, 3030, 3038, 3087, 3127, 3130
Zero-point energy: 2.710 eV
Entropy at 298.15 K (vibrations below 60 cm^-1 counted as 60): 349.1 J/(mol K)
Rotational constants (GHz): 13.546, 1.834, 1.708